# Bond dissociation enthalpy by substituent (calculated, isolated molecules, 298.15 K, ±0.5 kcal/mol)

substituent: molecule; product; bond dissociation enthalpy (kcal/mol)
formyl: CC#CCOC(=O)OCC=O; CC#CCO[C]=O + [O]CC=O; 101.8
propargyl: C#CCCOC(=O)OCC#CC; C#CCC[O] + CC#CCO[C]=O; 101.9
phenyl: CC#CCOC(=O)OCc1ccccc1; CC#CCO[C]=O + [O]Cc1ccccc1; 102.1
2-oxopropyl: CC#CCOC(=O)OCCC(C)=O; CC#CCO[C]=O + CC(=O)CC[O]; 102.1
H: CC#CCOC(=O)OC; CC#CCO[C]=O + C[O]; 102.2
ethyl: CC#CCOC(=O)OCCC; CC#CCO[C]=O + CCC[O]; 102.2
methyl: CC#CCOC(=O)OCC; CC#CCO[C]=O + CC[O]; 102.3

methyl: CSc1ccc2cc(C)oc2c1; CSc1c[c]c2cc(C)oc2c1 + [H]; 113.2
aminomethyl: CSc1ccc2cc(CN)oc2c1; CSc1c[c]c2cc(CN)oc2c1 + [H]; 113.2
tert-butyl: CSc1ccc2cc(C(C)(C)C)oc2c1; CSc1c[c]c2cc(C(C)(C)C)oc2c1 + [H]; 113.2
ethyl: CCc1cc2ccc(SC)cc2o1; CCc1cc2[c]cc(SC)cc2o1 + [H]; 113.3
benzyl: CSc1ccc2cc(Cc3ccccc3)oc2c1; CSc1c[c]c2cc(Cc3ccccc3)oc2c1 + [H]; 113.3
H: CSc1ccc2ccoc2c1; CSc1c[c]c2ccoc2c1 + [H]; 113.4
vinyl: C=Cc1cc2ccc(SC)cc2o1; C=Cc1cc2[c]cc(SC)cc2o1 + [H]; 113.4
acetamido: CSc1ccc2cc(NC(C)=O)oc2c1; CSc1c[c]c2cc(NC(C)=O)oc2c1 + [H]; 113.4
hydroxy: CSc1ccc2cc(O)oc2c1; CSc1c[c]c2cc(O)oc2c1 + [H]; 113.5
ethynyl: C#Cc1cc2ccc(SC)cc2o1; C#Cc1cc2[c]cc(SC)cc2o1 + [H]; 113.6
acetoxy: CSc1ccc2cc(OC(C)=O)oc2c1; CSc1c[c]c2cc(OC(C)=O)oc2c1 + [H]; 113.6
bromo: CSc1ccc2cc(Br)oc2c1; CSc1c[c]c2cc(Br)oc2c1 + [H]; 113.6
methoxycarbonyl: COC(=O)c1cc2ccc(SC)cc2o1; COC(=O)c1cc2[c]cc(SC)cc2o1 + [H]; 113.7
carboxy: CSc1ccc2cc(C(=O)O)oc2c1; CSc1c[c]c2cc(C(=O)O)oc2c1 + [H]; 113.7
acetyl: CSc1ccc2cc(C(C)=O)oc2c1; CSc1c[c]c2cc(C(C)=O)oc2c1 + [H]; 113.7
carbamoyl: CSc1ccc2cc(C(N)=O)oc2c1; CSc1c[c]c2cc(C(N)=O)oc2c1 + [H]; 113.7
trifluoromethyl: CSc1ccc2cc(C(F)(F)F)oc2c1; CSc1c[c]c2cc(C(F)(F)F)oc2c1 + [H]; 113.8
formyl: CSc1ccc2cc(C=O)oc2c1; CSc1c[c]c2cc(C=O)oc2c1 + [H]; 113.8
cyano: CSc1ccc2cc(C#N)oc2c1; CSc1c[c]c2cc(C#N)oc2c1 + [H]; 113.9
nitro: CSc1ccc2cc([N+](=O)[O-])oc2c1; CSc1c[c]c2cc([N+](=O)[O-])oc2c1 + [H]; 114.1

2-furyl: CC(=O)NC#CCc1ccco1; CC(=O)NC#C[CH]c1ccco1 + [H]; 76.3
vinyl: C=CCC#CNC(C)=O; C=C[CH]C#CNC(C)=O + [H]; 77.6
4-pyridyl: CC(=O)NC#CCc1ccncc1; CC(=O)NC#C[CH]c1ccncc1 + [H]; 77.8
carbamoyl: CC(=O)NC#CCC(N)=O; CC(=O)NC#C[CH]C(N)=O + [H]; 85.1
aminomethyl: CC(=O)NC#CCCN; CC(=O)NC#C[CH]CN + [H]; 88.8
H: CC#CNC(C)=O; [CH2]C#CNC(C)=O + [H]; 89.5